Relaxed molecules, calculated positions (bohr). Atoms in the order of the SMILES, hydrogens last

C1: at (2.578, -1.470, -1.930)
N2: at (-0.057, -0.930, -1.354)
C3: at (-1.393, 0.797, -3.039)
C4: at (-2.135, 3.242, -1.735)
C5: at (0.107, 4.843, -1.054)
O6: at (2.233, 4.554, -1.820)
O7: at (-0.530, 6.731, 0.522)
C8: at (-1.497, -2.171, 0.360)
O9: at (-3.767, -1.778, 0.561)
C10: at (-0.245, -4.082, 2.105)
C11: at (0.786, -2.888, 4.478)
F12: at (-0.982, -1.638, 5.759)
F13: at (1.738, -4.657, 6.017)
F14: at (2.655, -1.247, 3.992)
H15: at (3.526, -2.302, -0.319)
H16: at (3.522, 0.302, -2.363)
H17: at (2.734, -2.738, -3.547)
H18: at (-3.099, -0.130, -3.722)
H19: at (-0.153, 1.189, -4.630)
H20: at (-3.237, 2.850, -0.045)
H21: at (-3.338, 4.371, -2.975)
H22: at (0.995, 7.685, 0.833)
H23: at (-1.716, -5.392, 2.682)
H24: at (1.281, -5.134, 1.221)

SMILES: CN(CCC(=O)O)C(=O)CC(F)(F)F

C1: at (-4.627, -3.620, 1.521)
O2: at (-3.556, -2.373, -0.627)
C3: at (-1.975, -0.515, -0.033)
O4: at (-1.411, 0.130, 2.073)
O5: at (-1.142, 0.512, -2.181)
C6: at (0.651, 2.521, -1.871)
C7: at (3.278, 1.482, -1.631)
C8: at (4.468, 1.223, 0.842)
O9: at (5.097, 3.284, -0.801)
H10: at (-5.722, -2.294, 2.643)
H11: at (-5.834, -5.084, 0.749)
H12: at (-3.146, -4.436, 2.684)
H13: at (0.183, 3.653, -0.222)
H14: at (0.476, 3.652, -3.577)
H15: at (3.901, 0.276, -3.166)
H16: at (5.963, -0.148, 1.092)
H17: at (3.393, 1.732, 2.504)

SMILES: COC(=O)OC[C@@H]1CO1

O1: at (-2.243, -2.462, -2.429)
N2: at (-0.037, -1.833, -2.733)
O3: at (1.630, -3.120, -3.632)
C4: at (0.603, 0.819, -1.884)
S5: at (2.443, 2.492, -3.587)
C6: at (-0.694, 1.504, 0.532)
C7: at (0.014, -0.251, 2.687)
F8: at (2.580, -0.048, 3.154)
H9: at (-0.178, 3.435, 1.001)
H10: at (-2.731, 1.390, 0.247)
H11: at (-0.991, 0.294, 4.396)
H12: at (-0.399, -2.218, 2.248)

SMILES: O=[N+]([O-])C(=S)CCF

O1: at (-3.583, -4.988, 2.086)
N2: at (-4.655, -3.464, 0.804)
C3: at (-5.001, -0.894, 1.912)
Br4: at (-3.655, -0.522, 5.274)
C5: at (-3.940, 1.032, 0.038)
C6: at (-1.133, 0.818, -0.352)
C7: at (-0.158, -0.927, -2.075)
C8: at (2.432, -1.179, -2.413)
C9: at (4.025, 0.345, -1.002)
N10: at (6.767, 0.086, -1.339)
O11: at (8.133, 1.453, -0.074)
O12: at (7.513, -1.479, -2.864)
C13: at (3.123, 2.107, 0.711)
C14: at (0.530, 2.331, 1.025)
H15: at (-7.043, -0.679, 2.064)
H16: at (-4.436, 2.909, 0.718)
H17: at (-4.925, 0.726, -1.749)
H18: at (-1.431, -2.100, -3.160)
H19: at (3.217, -2.518, -3.733)
H20: at (4.436, 3.257, 1.764)
H21: at (-0.211, 3.688, 2.359)

SMILES: O=N[C@@H](Br)Cc1ccc([N+](=O)[O-])cc1

C1: at (-0.973, 2.208, -5.393)
C2: at (0.237, 1.500, -3.021)
C3: at (1.199, 0.912, -1.041)
C4: at (2.397, 0.241, 1.308)
N5: at (2.764, -2.440, 2.009)
C6: at (0.965, -0.910, 3.428)
C7: at (-1.818, -1.406, 3.228)
F8: at (-2.571, -2.924, 5.110)
F9: at (-2.466, -2.532, 1.065)
F10: at (-3.152, 0.727, 3.418)
H11: at (-2.917, 1.538, -5.433)
H12: at (0.027, 1.398, -6.996)
H13: at (-0.992, 4.253, -5.608)
H14: at (3.978, 1.421, 1.838)
H15: at (1.803, -3.519, 0.745)
H16: at (1.519, -0.465, 5.343)

SMILES: CC#C[C@@H]1N[C@@H]1C(F)(F)F

C1: at (-3.843, -2.285, 6.704)
C2: at (-3.897, -0.505, 4.502)
O3: at (-5.074, 1.439, 4.391)
O4: at (-2.430, -1.359, 2.603)
C5: at (-2.347, 0.225, 0.427)
C6: at (-4.572, 0.183, -1.424)
C7: at (-2.591, 0.253, -3.571)
C8: at (-0.612, -0.780, -1.665)
C9: at (2.089, 0.040, -1.783)
C10: at (2.733, 2.598, -1.866)
C11: at (5.239, 3.369, -1.971)
C12: at (7.108, 1.541, -1.993)
F13: at (9.537, 2.274, -2.101)
C14: at (6.556, -1.009, -1.911)
C15: at (4.033, -1.739, -1.806)
H16: at (-5.108, -1.605, 8.164)
H17: at (-1.924, -2.415, 7.434)
H18: at (-4.405, -4.165, 6.092)
H19: at (-1.867, 2.144, 0.994)
H20: at (-5.525, -1.640, -1.351)
H21: at (-5.946, 1.700, -1.285)
H22: at (-2.146, 2.182, -4.133)
H23: at (-2.940, -0.877, -5.247)
H24: at (-0.726, -2.839, -1.639)
H25: at (1.262, 4.020, -1.851)
H26: at (5.754, 5.344, -2.037)
H27: at (8.070, -2.376, -1.936)
H28: at (3.570, -3.728, -1.740)

SMILES: CC(=O)O[C@@H]1CC[C@H]1c1ccc(F)cc1

O1: at (-4.640, -8.643, 5.194)
N2: at (-4.095, -8.707, 2.950)
O3: at (-4.221, -10.594, 1.622)
C4: at (-3.230, -6.358, 1.767)
C5: at (-2.585, -6.380, -0.774)
C6: at (-1.781, -4.144, -1.872)
C7: at (-1.588, -1.907, -0.469)
C8: at (-0.773, 0.417, -1.756)
C9: at (0.732, 2.249, -0.838)
C10: at (1.895, 2.121, 1.711)
C11: at (4.070, 3.811, 2.438)
C12: at (1.518, 4.263, 3.572)
C13: at (1.351, 4.518, -2.385)
C14: at (3.691, 4.520, -4.013)
C15: at (1.114, 4.558, -5.207)
C16: at (-2.298, -1.958, 2.080)
C17: at (-3.114, -4.178, 3.212)
H18: at (-2.723, -8.114, -1.835)
H19: at (-1.274, -4.124, -3.853)
H20: at (-1.471, 0.621, -3.670)
H21: at (1.934, 0.259, 2.543)
H22: at (4.744, 5.141, 1.049)
H23: at (5.510, 2.993, 3.629)
H24: at (0.466, 5.886, 2.923)
H25: at (1.215, 3.766, 5.527)
H26: at (0.959, 6.301, -1.456)
H27: at (4.823, 6.217, -4.082)
H28: at (4.734, 2.770, -4.107)
H29: at (0.501, 2.864, -6.158)
H30: at (0.484, 6.296, -6.069)
H31: at (-2.261, -0.232, 3.170)
H32: at (-3.676, -4.235, 5.171)

SMILES: O=[N+]([O-])c1ccc(C=C(C2CC2)C2CC2)cc1

C1: at (1.610, -1.365, 7.136)
S2: at (3.136, -2.607, 4.435)
O3: at (4.872, -0.731, 3.515)
O4: at (4.055, -5.079, 5.066)
C5: at (0.650, -2.948, 2.194)
C6: at (1.772, -3.993, -0.300)
C7: at (1.727, -1.741, -2.103)
C8: at (-0.685, -0.335, -1.373)
C9: at (-0.902, 2.299, -2.439)
C10: at (-3.374, 3.803, -2.032)
C11: at (-3.058, 4.880, -4.726)
C12: at (-1.283, 2.641, -5.314)
C13: at (-0.598, -0.403, 1.525)
H14: at (0.720, 0.422, 6.664)
H15: at (3.094, -1.076, 8.529)
H16: at (0.244, -2.734, 7.824)
H17: at (-0.656, -4.286, 3.056)
H18: at (3.643, -4.806, -0.037)
H19: at (0.538, -5.490, -0.990)
H20: at (3.357, -0.527, -1.743)
H21: at (1.763, -2.305, -4.082)
H22: at (-2.313, -1.444, -2.018)
H23: at (0.715, 3.427, -1.810)
H24: at (-4.989, 2.521, -1.932)
H25: at (-3.466, 5.123, -0.457)
H26: at (-2.025, 6.660, -4.698)
H27: at (-4.745, 5.102, -5.879)
H28: at (0.377, 2.990, -6.475)
H29: at (-2.330, 1.046, -6.097)
H30: at (-2.450, -0.187, 2.396)
H31: at (0.599, 1.152, 2.168)

SMILES: CS(=O)(=O)[C@@H]1CC[C@H](C2CCC2)C1